**Calculated reaction energies (gas phase, 298.15 K, ±0.7 kcal/mol)**

{"reaction": "CSCC(=O)SCCCO + chlorine, ClCl -> CSCC(=O)SC(Cl)CCO + hydrogen chloride, Cl", "type": "chlorination of a saturated carbon", "delta_h_kcal_per_mol": -24.8, "gibbs_energy_of_reaction_kcal_per_mol": -25.1}
{"reaction": "CSCC(=O)SCCCO -> C=CCSC(=O)CSC + water, O", "type": "loss of water", "delta_h_kcal_per_mol": 10.6, "gibbs_energy_of_reaction_kcal_per_mol": -1.6}
{"reaction": "CSCC(=O)SCCCO + hydrogen peroxide, OO -> CS(=O)CC(=O)SCCCO + water, O", "type": "oxidation of the sulfur atom with hydrogen peroxide", "delta_h_kcal_per_mol": -52.9, "gibbs_energy_of_reaction_kcal_per_mol": -50.8}